Relaxed molecules: computed positions (Å); atoms in no particular order

atom x y z
C1 -0.812 0.281 1.588
C2 3.037 2.163 0.099
C3 -0.851 -0.784 0.475
H4 0.186 2.163 1.127
C5 -2.238 -2.218 -1.068
H6 -0.818 -0.167 2.581
C7 -0.028 -0.149 -0.644
H8 3.607 2.882 -0.489
H9 2.644 2.681 0.973
H10 1.738 0.513 -2.650
H11 1.824 -0.267 0.413
C12 -3.004 -1.810 1.274
H13 3.102 1.625 -2.551
H14 -2.475 -2.690 1.649
H15 -4.009 -2.121 0.991
H16 3.731 1.395 0.450
H17 -0.629 0.615 -1.154
C18 1.133 0.522 0.090
H19 -1.781 -1.798 -1.963
C20 0.456 1.125 1.335
H21 1.123 1.139 2.195
H22 3.173 0.068 -1.725
H23 -1.670 -3.107 -0.786
H24 0.301 -0.869 -1.392
H25 -1.705 0.907 1.519
C26 -2.260 -1.218 0.083
H27 -0.311 -1.674 0.823
H28 1.231 2.322 -1.037
H29 -2.796 -0.321 -0.249
H30 -3.090 -1.097 2.093
C31 2.513 0.898 -1.990
H32 -3.248 -2.538 -1.325
C33 1.927 1.531 -0.733

SMILES: CC(C)[C@@H]1CC[C@H](C(C)C)C1


atom x y z
H1 1.545 -0.158 -0.664
H2 -1.413 -1.044 -1.017
C3 -0.670 -0.578 -0.401
C4 0.576 0.240 -0.394
Cl5 0.504 1.961 -0.866
Br6 -0.346 -0.193 2.585
C7 -0.195 -0.229 0.757

SMILES: Cl[C@@H]1C=C1Br


atom x y z
C1 2.583 1.656 0.569
H2 0.759 1.380 1.570
H3 -2.657 -2.921 0.832
S4 -3.081 -1.684 1.123
C5 1.138 1.447 0.550
C6 -2.679 -0.983 -0.504
O7 -0.636 0.073 -0.171
H8 -3.183 -1.541 -1.284
H9 -3.044 0.042 -0.479
C10 -1.196 -0.996 -0.729
H11 0.648 2.297 0.074
H12 1.129 0.212 -1.238
S13 -0.414 -2.189 -1.518
H14 4.832 1.935 0.572
C15 3.780 1.800 0.567
C16 0.794 0.176 -0.203
H17 1.226 -0.705 0.268

SMILES: C#CCCOC(=S)CS


atom x y z
H1 1.566 0.316 -0.170
N2 -0.564 0.716 -1.800
C3 -0.624 -0.263 0.934
O4 1.608 -0.009 -1.086
H5 1.423 1.573 2.697
H6 -1.298 -1.584 -0.612
O7 -0.239 1.819 -1.414
C8 0.436 1.236 2.398
O9 -1.585 0.422 -2.396
H10 -0.139 2.080 2.014
C11 0.456 -1.351 -2.571
C12 -0.357 -1.180 -0.242
C13 0.367 -0.473 -1.393
H14 -0.079 0.808 3.261
H15 -1.285 0.561 0.649
O16 0.614 0.253 1.393
N17 0.538 -2.091 -3.455
H18 0.281 -2.009 0.061
H19 -1.115 -0.826 1.733

SMILES: COCC[C@@](O)(C#N)[N+](=O)[O-]